# Computed electron affinities of radicals (isolated molecules, 298.15 K, from a machine-learned potential, ±2 kJ/mol)

radical: anion, electron affinity (kJ/mol)
[NH]CCC(=O)C=CC[N+](=O)[O-]: [NH-]CCC(=O)C=CC[N+](=O)[O-], 147.2
NC[CH]C(=O)C=CC[N+](=O)[O-]: NC[CH-]C(=O)C=CC[N+](=O)[O-], 246.6
NCCC=CC(=O)[CH]C(=O)O: NCCC=CC(=O)[CH-]C(=O)O, 328.0
NCCC=CC(=O)CC([O])=O: NCCC=CC(=O)CC(=O)[O-], 389.6
[NH]CCC=CC(=O)CC(F)(F)F: [NH-]CCC=CC(=O)CC(F)(F)F, 140.3
NCCC=CC(=O)[CH]C(F)(F)F: NCCC=CC(=O)[CH-]C(F)(F)F, 271.7
[NH]CCC=CC(=O)CCN: [NH-]CCC=CC(=O)CCN, 126.2
NC[CH]C(=O)C=CCCN: NC[CH-]C(=O)C=CCCN, 201.0
[NH]CCC(=O)C=CCCN: [NH-]CCC(=O)C=CCCN, 137.2
[NH]CCC=CC(=O)CCc1ccccc1: [NH-]CCC=CC(=O)CCc1ccccc1, 142.7
NCCC=CC(=O)[CH]Cc1ccccc1: NCCC=CC(=O)[CH-]Cc1ccccc1, 227.3
[NH]CCC=CC(=O)CCl: [NH-]CCC=CC(=O)CCl, 134.1
NCCC=CC(=O)[CH]Cl: NCCC=CC(=O)[CH-]Cl, 226.4